Bonds broken and formed, computed (gas phase, 298.15 K, bond dissociation enthalpies in kcal/mol, from a machine-learned potential, ±0.7 kcal/mol)

Cc1nnc(S(=O)(=O)Nc2ccc3ccccc3c2)[nH]1 + chlorine, ClCl → Cc1nnc(S(=O)(=O)Nc2ccc3cc(Cl)ccc3c2)[nH]1 + hydrogen chloride, Cl: ΔH -29.2 kcal/mol
  broken: C-H in Cc1nnc(S(=O)(=O)Nc2ccc3ccccc3c2)[nH]1 113.0, Cl-Cl in chlorine, ClCl 57.8
  formed: C-Cl in Cc1nnc(S(=O)(=O)Nc2ccc3cc(Cl)ccc3c2)[nH]1 97.0, H-Cl in hydrogen chloride, Cl 103.0